## Proton affinities (calculated, isolated molecules, 298.15 K, machine-learned potential, ±0.5 kcal/mol)

### CC(C)(C)CCN

| ion formed | atom | proton affinity (kcal/mol) |
| --- | --- | --- |
| CC(C)(C)CC[NH3+] | N | 221.7 |

### CC(C)CCC(N)=O

| ion formed | atom | proton affinity (kcal/mol) |
| --- | --- | --- |
| CC(C)CCC(N)=[OH+] | O | 211.9 |

### CC(C)CCC=O

| ion formed | atom | proton affinity (kcal/mol) |
| --- | --- | --- |
| CC(C)CCC=[OH+] | O | 191.2 |

### CC(C)CCCO

| ion formed | atom | proton affinity (kcal/mol) |
| --- | --- | --- |
| CC(C)CCC[OH2+] | O | 191.2 |

### CC(C)CCN(C)C

| ion formed | atom | proton affinity (kcal/mol) |
| --- | --- | --- |
| CC(C)CC[NH+](C)C | N | 231.7 |

### CC(C)CCOS(C)(=O)=O

| ion formed | atom | proton affinity (kcal/mol) |
| --- | --- | --- |
| CC(C)CCOS(C)(=O)=[OH+] | O | 193.0 |
| CC(C)CC[OH+]S(C)(=O)=O | O | 181.2 |

### CC(C)CCc1ccc(C#N)cc1

| ion formed | atom | proton affinity (kcal/mol) |
| --- | --- | --- |
| CC(C)CCc1ccc(C#[NH+])cc1 | N | 198.2 |